## Bond dissociation enthalpies (calculated, gas phase, 298.15 K, from a machine-learned potential, ±0.5 kcal/mol)

### OCCNNC1CCC1

bond: radicals formed | bond dissociation enthalpy (kcal/mol)
- O-H: [O]CCNNC1CCC1 + [H] | 106.4
- C-H: OCCNNC1[CH]CC1 + [H] | 100.8
- C-H: OCCNNC1C[CH]C1 + [H] | 100.3
- C-O: [OH] + [CH2]CNNC1CCC1 | 97.1
- C-H: OC[CH]NNC1CCC1 + [H] | 94.2
- C-H: OCCNN[C]1CCC1 + [H] | 93.9
- C-H: O[CH]CNNC1CCC1 + [H] | 93.9
- C-C: [CH2]O + [CH2]NNC1CCC1 | 82.4
- N-H: OCCN[N]C1CCC1 + [H] | 78.9
- N-H: OCC[N]NC1CCC1 + [H] | 78.1
- C-N: [NH]NCCO + [CH]1CCC1 | 67.5
- C-N: [CH2]CO + [NH]NC1CCC1 | 67.4
- N-N: [NH]CCO + [NH]C1CCC1 | 62.8

### OCCOC1CCC1

- O-H: [O]CCOC1CCC1 + [H] | 107.0
- C-H: OCCOC1[CH]CC1 + [H] | 101.6
- C-H: OCCOC1C[CH]C1 + [H] | 100.5
- C-O: [OH] + [CH2]COC1CCC1 | 96.3
- C-H: OCCO[C]1CCC1 + [H] | 96.3
- C-H: OC[CH]OC1CCC1 + [H] | 96.0
- C-H: O[CH]COC1CCC1 + [H] | 95.3
- C-O: [O]CCO + [CH]1CCC1 | 90.0
- C-O: [CH2]CO + [O]C1CCC1 | 86.2
- C-C: [CH2]O + [CH2]OC1CCC1 | 85.3

### OCCOC1CCCC2CCCC21

- O-H: [O]CCOC1CCCC2CCCC21 + [H] | 107.5
- C-H: OCCOC1[CH]CCC2CCCC21 + [H] | 99.6
- C-H: OCCOC1CC[CH]C2CCCC21 + [H] | 99.1
- C-H: OCCOC1C[CH]CC2CCCC21 + [H] | 98.8
- C-H: OCCOC1CCCC2[CH]CCC21 + [H] | 97.7
- C-H: OCCOC1CCCC2CC[CH]C21 + [H] | 96.8
- C-H: OCCOC1CCCC2C[CH]CC21 + [H] | 96.8
- C-O: [OH] + [CH2]COC1CCCC2CCCC21 | 96.3
- C-H: OCCOC1CCCC2CCC[C]21 + [H] | 95.6
- C-H: OC[CH]OC1CCCC2CCCC21 + [H] | 95.3
- C-H: OCCO[C]1CCCC2CCCC12 + [H] | 95.1
- C-H: O[CH]COC1CCCC2CCCC21 + [H] | 94.8
- C-H: OCCOC1CCC[C]2CCCC21 + [H] | 94.5
- C-O: [O]CCO + [CH]1CCCC2CCCC12 | 87.6
- C-O: [CH2]CO + [O]C1CCCC2CCCC12 | 87.3
- C-C: [CH2]O + [CH2]OC1CCCC2CCCC21 | 85.1

### OCCOC1CCNC1

- O-H: [O]CCOC1CCNC1 + [H] | 107.0
- C-H: OCCOC1[CH]CNC1 + [H] | 98.1
- C-H: OCCO[C]1CCNC1 + [H] | 96.4
- C-O: [OH] + [CH2]COC1CCNC1 | 96.1
- C-H: OC[CH]OC1CCNC1 + [H] | 95.3
- C-H: O[CH]COC1CCNC1 + [H] | 95.3
- N-H: OCCOC1CC[N]C1 + [H] | 92.3
- C-H: OCCOC1C[CH]NC1 + [H] | 92.2
- C-H: OCCOC1[CH]NCC1 + [H] | 90.7
- C-O: [O]CCO + [CH]1CCNC1 | 86.1
- C-O: [CH2]CO + [O]C1CCNC1 | 85.5
- C-C: [CH2]O + [CH2]OC1CCNC1 | 84.6